Tautomers, calculated (gas phase, 298.15 K, machine-learned potential, ±2 kJ/mol):

tautomer A: tautomer B | ΔH (A to B) (kJ/mol) | ΔG (A to B) (kJ/mol)
CC(C)=C1N=CC(S(C)(=O)=O)=CN1: CC(C)c1ncc(S(C)(=O)=O)cn1 | -73.8 | -70.9
CC=c1cnc(=C(O)O)nc1: CCc1cnc(C(=O)O)nc1 | -114.7 | -115.2
CC=c1cnc(=C(C)O)nc1: CCc1cnc(C(C)=O)nc1 | -70.2 | -72.3
C=C(O)c1ncc(CC)cn1: CCc1cnc(C(C)=O)nc1 | -15.9 | -19.8
CC=c1cnc(=C(N)O)nc1: CCc1cnc(C(N)=O)nc1 | -110.4 | -112.1
CCc1cnc(C(=N)O)nc1: CCc1cnc(C(N)=O)nc1 | -43.9 | -47.1
CC=C1N=CC(CC)=CN1: CCc1cnc(CC)nc1 | -99.3 | -98.1
C=C(O)Oc1ncc(CC)cn1: CCc1cnc(OC(C)=O)nc1 | -89.9 | -95.1
CCc1cnc(=S)[nH]c1: CCc1cnc(S)nc1 | -31.1 | -31.6
CC=C1N=CC(c2ccccc2)=CN1: CCc1ncc(-c2ccccc2)cn1 | -96.1 | -94.5
CC=C1N=CC(C#N)=CN1: CCc1ncc(C#N)cn1 | -82.9 | -82.2
CC=C1N=CC(C(C)(C)C)=CN1: CCc1ncc(C(C)(C)C)cn1 | -99.2 | -98.1
CC=C1N=CC(C(C)C)=CN1: CCc1ncc(C(C)C)cn1 | -98.9 | -97.4
CC=C1N=CC(C(F)(F)F)=CN1: CCc1ncc(C(F)(F)F)cn1 | -84.8 | -83.7